Conformers, computed (isolated molecules, atoms numbered as in the SMILES, hydrogens last, ±0.004 eV)

CC(=O)[C@@H]1CC[C@H]1[N+](=O)[O-]:

conformer: shape | ΔE (eV)
- 1: C1-C2-C4-C5 -138°; C6-C7-N8-O9 -36° | 0.000
- 2: C1-C2-C4-C5 -129°; C6-C7-N8-O9 -40° | 0.000
- 3: C1-C2-C4-C5 -100°; C6-C7-N8-O9 -46° | 0.001
- 4: C1-C2-C4-C5 -88°; C6-C7-N8-O9 31° | 0.064
- 5: C1-C2-C4-C5 -88°; C6-C7-N8-O9 157° | 0.070

CC(=O)[C@@H]1CC[C@@H]1[Si](C)(C)C:

- 1: C1-C2-C4-C5 -167°; C6-C7-Si8-C9 -167° | 0.000
- 2: C1-C2-C4-C5 -75°; C6-C7-Si8-C9 62° | 0.027
- 3: C1-C2-C4-C5 -165°; C6-C7-Si8-C9 -62° | 0.073

CC(=O)[C@@H]1CC[C@H]1[Si](C)(C)C:

- 1: C1-C2-C4-C5 -78°; C6-C7-Si8-C9 166° | 0.000
- 2: C1-C2-C4-C5 173°; C6-C7-Si8-C9 168° | 0.016
- 3: C1-C2-C4-C5 71°; C6-C7-Si8-C9 173° | 0.060

CC(=O)[C@@H]1CC[C@@H]1c1ccc(Cl)cc1:

- 1: C1-C2-C4-C5 -170°; C6-C7-C8-C9 147° | 0.000
- 2: C1-C2-C4-C5 176°; C6-C7-C8-C9 134° | 0.051
- 3: C1-C2-C4-C5 42°; C6-C7-C8-C9 26° | 0.106
- 4: C1-C2-C4-C5 12°; C6-C7-C8-C9 -6° | 0.109

CC(=O)[C@@H]1CC[C@H]1c1ccc(N)cc1:

- 1: C1-C2-C4-C5 -177°; C6-C7-C8-C9 51°; C10-C11-N12-H26 -156° | 0.000
- 2: C1-C2-C4-C5 -178°; C6-C7-C8-C9 50°; C10-C11-N12-H26 27° | 0.002
- 3: C1-C2-C4-C5 -66°; C6-C7-C8-C9 166°; C10-C11-N12-H26 28° | 0.036
- 4: C1-C2-C4-C5 -77°; C6-C7-C8-C9 -159°; C10-C11-N12-H26 -27° | 0.046

CC(=O)[C@@H]1CC[C@@H]1c1ccc([N+](=O)[O-])cc1:

- 1: C1-C2-C4-C5 -169°; C6-C7-C8-C9 -32°; C10-C11-N12-O13 -178° | 0.000
- 2: C1-C2-C4-C5 178°; C6-C7-C8-C9 -46°; C10-C11-N12-O13 180° | 0.047
- 3: C1-C2-C4-C5 172°; C6-C7-C8-C9 139°; C10-C11-N12-O13 3° | 0.060
- 4: C1-C2-C4-C5 40°; C6-C7-C8-C9 -155°; C10-C11-N12-O13 180° | 0.101